**Isomers, computed (gas phase, 298.15 K, from a machine-learned potential, ±1 kJ/mol)**

C9H12O2

| isomer | relative enthalpy (kJ/mol) |
| --- | --- |
| C#C[C@H]1CC[C@H](CCO)C1=O | 0.0 |
| C#C[C@H]1CC[C@@H](CCO)C1=O | 3.3 |

C14H18O3

| isomer | relative enthalpy (kJ/mol) |
| --- | --- |
| COC(=O)[C@H]1CCC[C@H](Cc2ccccc2)O1 | 0.0 |
| COC(=O)[C@H]1CCC[C@@H](Cc2ccccc2)O1 | 0.8 |

C12H9F3N6O3

| isomer | relative enthalpy (kJ/mol) |
| --- | --- |
| O=C(Oc1ccncc1)c1cnnn1/C=N/[C@]1(OC(F)(F)F)CN1 | 0.0 |
| O=C(Oc1ccncc1)c1cnnn1/C=N\[C@]1(OC(F)(F)F)CN1 | 23.5 |

C7H11ClN2O

| isomer | relative enthalpy (kJ/mol) |
| --- | --- |
| CO/C(CCCl)=N/CCC#N | 0.0 |
| CO/C(CCCl)=N\CCC#N | 13.7 |